Computed geometry and vibrations (gas phase, Å, at the energy minimum)

COc1cc(N)[nH]n1, C4H7N3O

Vibrational wavenumbers, cm⁻¹: 93, 143, 184, 226, 237, 311, 361, 437, 499, 647, 661, 700, 739, 763, 791, 984, 1047, 1072, 1126, 1165, 1187, 1204, 1241, 1337, 1457, 1459, 1494, 1513, 1543, 1584, 1626, 1672, 3048, 3121, 3166, 3280, 3545, 3643, 3696
Zero-point energy: 75.8 kcal/mol
Entropy at 298.15 K (vibrations below 60 cm^-1 counted as 60): 362.5 J/(mol K)
Rotational constants (GHz): 7.153, 1.296, 1.108

15
COc1cc(N)[nH]n1
H -0.8678 -1.9735 0.5530
H 1.1024 -3.1634 -0.9709
H -1.6379 2.5826 0.0834
H 1.9065 0.3691 -1.5225
N 0.3884 0.9768 -0.2840
N 1.2228 0.0581 -0.8600
C -0.5162 0.2285 0.3158
C 0.8317 -1.2135 -0.6351
C -0.2996 -1.1589 0.1445
O -1.5284 0.7411 1.0322
H -0.6468 2.5455 1.5499
H -2.4238 2.4205 1.6788
N 1.5230 -2.2805 -1.2120
C -1.5540 2.1633 1.0846
H 2.4995 -2.2957 -0.9576

COc1cc(O)n[nH]1, C4H6N2O2

Vibrational wavenumbers, cm⁻¹: 94, 177, 208, 240, 273, 392, 406, 454, 509, 622, 672, 699, 741, 770, 999, 1034, 1089, 1142, 1183, 1188, 1232, 1251, 1341, 1462, 1480, 1503, 1517, 1563, 1600, 1637, 3037, 3111, 3173, 3295, 3708, 3813
Zero-point energy: 68.1 kcal/mol
Entropy at 298.15 K (vibrations below 60 cm^-1 counted as 60): 355.4 J/(mol K)
Rotational constants (GHz): 5.499, 1.406, 1.128

14
COc1cc(O)n[nH]1
H 1.7254 -1.8599 0.0830
H -0.2674 0.6970 3.3184
N 1.0688 -1.2171 -0.3140
O 0.4037 -0.2456 1.6696
H -1.1277 1.1745 -0.4527
H -0.1700 1.7346 1.8746
C 0.3170 -0.3122 0.3354
O -0.4663 0.1486 -3.0320
H -1.4812 0.5372 2.0257
H -0.0198 -0.4129 -3.6732
N 0.8806 -1.1651 -1.6675
C -0.4350 0.7459 2.2488
C -0.0091 -0.2082 -1.8156
C -0.4189 0.3831 -0.6005

COc1cc(OC(C)=O)[nH]n1, C6H8N2O3

Vibrational wavenumbers, cm⁻¹: 44, 57, 84, 112, 148, 188, 258, 260, 317, 368, 390, 508, 516, 598, 612, 678, 704, 705, 764, 778, 926, 984, 1024, 1051, 1072, 1076, 1169, 1187, 1192, 1238, 1268, 1293, 1412, 1439, 1462, 1480, 1487, 1494, 1512, 1537, 1567, 1626, 1810, 3049, 3069, 3124, 3145, 3168, 3188, 3295, 3699
Zero-point energy: 91.7 kcal/mol
Entropy at 298.15 K (vibrations below 60 cm^-1 counted as 60): 431.7 J/(mol K)
Rotational constants (GHz): 4.504, 0.524, 0.472

19
COc1cc(OC(C)=O)[nH]n1
C 0.4535 0.7179 1.6140
C -1.3764 -0.5938 -3.7458
H -0.5284 2.2574 0.3039
N 0.7727 -0.5580 1.4790
H 0.4649 -1.7912 -0.1556
C -0.7349 -0.9003 -2.4304
H 1.4786 1.3584 4.5861
H 2.3184 0.3056 3.4132
H -1.3486 -1.4775 -4.3718
H -0.8516 0.2291 -4.2258
H -2.4051 -0.2802 -3.5818
O 0.7039 1.4151 2.7315
O -0.7288 0.2110 -1.6494
O -0.2870 -1.9623 -2.0912
C -0.1712 1.2599 0.4714
H 0.7421 -0.1802 4.0569
C -0.2072 0.1898 -0.3856
N 0.3530 -0.8707 0.2235
C 1.3522 0.6701 3.7579